Enthalpies of isomers of C7H11NO3S, computed (isolated molecules, 298.15 K, from a machine-learned potential, ±0.2 kcal/mol)

isomer,ΔH relative to the lowest isomer listed (kcal/mol)
CS[C@@H]1C[C@H](NC(C)=O)OC1=O,0.0
CS[C@@H]1C[C@@H](NC(C)=O)OC1=O,1.9